Geometry, calculated (isolated molecules, Å, at the energy minimum)

C=C[C@@H](S/C=C/c1ccc(Cl)cc1)C1CCC1, C15H17ClS:

Rotational constants (GHz): 0.751, 0.136, 0.136

34
C=C[C@@H](S/C=C/c1ccc(Cl)cc1)C1CCC1
C -2.3308 -0.9417 -1.9451
C -2.4062 0.3838 -1.8207
C -1.2417 1.3250 -1.8461
S -1.0923 2.1664 -0.2234
C -0.7276 0.7970 0.7916
C 0.0394 0.8914 1.8877
C 0.2981 -0.1942 2.8356
C -0.3829 -1.4175 2.8023
C -0.0821 -2.4299 3.6998
C 0.9047 -2.2231 4.6575
Cl 1.2767 -3.4844 5.7835
C 1.5861 -1.0176 4.7272
C 1.2769 -0.0143 3.8174
C 0.0773 0.7249 -2.2765
C 1.2715 1.6786 -2.4910
C 1.6771 0.8225 -3.7115
C 0.2362 0.2701 -3.7485
H -3.2222 -1.5503 -1.8981
H -1.3910 -1.4506 -2.1070
H -3.3716 0.8486 -1.6567
H -1.4807 2.1614 -2.5105
H -1.2114 -0.1316 0.5100
H 0.5266 1.8362 2.1035
H -1.1663 -1.5825 2.0760
H -0.6107 -3.3712 3.6697
H 2.3448 -0.8695 5.4811
H 1.8089 0.9267 3.8666
H 0.3651 -0.0799 -1.5965
H 1.9816 1.7903 -1.6757
H 0.9228 2.6663 -2.7954
H 2.0446 1.3399 -4.5941
H 2.3889 0.0479 -3.4314
H 0.0928 -0.7832 -3.9779
H -0.4027 0.8643 -4.4034

C=C[C@@H](S/C=C\c1ccc(Cl)cc1)C1CCC1, C15H17ClS:

Rotational constants (GHz): 0.871, 0.135, 0.120

34
C=C[C@@H](S/C=C\c1ccc(Cl)cc1)C1CCC1
C -2.9226 1.9267 -1.3246
C -1.7338 2.0052 -0.7271
C -1.3500 1.1983 0.4666
S 0.0975 0.1389 0.1171
C -0.5610 -0.8579 -1.1525
C 0.0554 -1.8279 -1.8509
C 1.4247 -2.3271 -1.7542
C 2.2807 -2.0760 -0.6743
C 3.5762 -2.5769 -0.6551
C 4.0329 -3.3364 -1.7226
Cl 5.6511 -3.9519 -1.7023
C 3.2062 -3.6143 -2.8033
C 1.9131 -3.1144 -2.8061
C -0.9726 2.0783 1.6432
C -0.7318 1.4265 3.0235
C -1.4585 2.6309 3.6625
C -2.0955 2.9231 2.2861
H -3.1645 2.5416 -2.1791
H -3.6851 1.2462 -0.9675
H -0.9780 2.6883 -1.0996
H -2.1746 0.5429 0.7585
H -1.5857 -0.6175 -1.4059
H -0.5438 -2.2909 -2.6263
H 1.9375 -1.5060 0.1759
H 4.2277 -2.3842 0.1845
H 3.5732 -4.2135 -3.6234
H 1.2646 -3.3324 -3.6446
H -0.1276 2.7151 1.3697
H -1.3142 0.5096 3.1202
H 0.2950 1.2269 3.3196
H -2.1260 2.4351 4.4977
H -0.7548 3.4119 3.9452
H -3.0589 2.4230 2.1781
H -2.1967 3.9587 1.9708

C[C@@H](NC(=O)c1ccccc1)C1CC1, C12H15NO:

Rotational constants (GHz): 1.569, 0.326, 0.303

29
C[C@@H](NC(=O)c1ccccc1)C1CC1
C 0.1139 0.8438 2.8154
C -0.7496 0.7327 1.5685
N -0.0436 0.0164 0.5106
C 0.9038 0.6401 -0.2372
O 1.2737 1.7803 -0.0017
C 1.4720 -0.1526 -1.3734
C 1.4635 -1.5468 -1.4038
C 2.0141 -2.2254 -2.4853
C 2.5690 -1.5147 -3.5434
C 2.5846 -0.1233 -3.5128
C 2.0455 0.5550 -2.4283
C -2.0485 0.0305 1.8453
C -3.2232 0.8432 2.2989
C -3.2092 0.2499 0.9162
H -0.4088 1.4188 3.5791
H 1.0513 1.3421 2.5806
H 0.3286 -0.1480 3.2136
H -0.9616 1.7399 1.1979
H -0.4873 -0.7985 0.1257
H 1.0614 -2.1093 -0.5722
H 2.0167 -3.3061 -2.4974
H 2.9953 -2.0428 -4.3844
H 3.0199 0.4306 -4.3323
H 2.0602 1.6339 -2.3750
H -1.9498 -0.9573 2.2801
H -3.8894 0.4117 3.0293
H -3.0801 1.9103 2.3844
H -3.8701 -0.5788 0.7146
H -3.0526 0.9243 0.0869

O=C(O)c1cccc2c(C(=O)[C@@H]3CCSC3)cccc12, C16H14O3S:

Rotational constants (GHz): 0.719, 0.178, 0.159

34
O=C(O)c1cccc2c(C(=O)[C@@H]3CCSC3)cccc12
O -3.9824 -1.8322 2.7494
C -3.2876 -2.5528 2.0744
O -3.4031 -3.8976 2.1564
C -2.2619 -2.1320 1.0837
C -1.7782 -3.0840 0.2125
C -0.8311 -2.7536 -0.7707
C -0.3737 -1.4688 -0.8837
C -0.8391 -0.4551 -0.0071
C -0.3348 0.8795 -0.0858
C 0.6068 1.2888 -1.1767
O 0.3950 0.9977 -2.3355
C 1.8398 2.0873 -0.7705
C 2.7531 2.3476 -1.9611
C 3.4310 1.0243 -2.3237
S 3.5358 0.0392 -0.7856
C 2.6832 1.2878 0.2230
C -0.7460 1.8273 0.8215
C -1.6951 1.5074 1.8078
C -2.2086 0.2402 1.8991
C -1.7906 -0.7800 1.0040
H -4.1076 -4.0514 2.7976
H -2.1377 -4.0978 0.2893
H -0.4668 -3.5200 -1.4392
H 0.3512 -1.2178 -1.6417
H 1.5117 3.0216 -0.3078
H 3.5049 3.0794 -1.6653
H 2.2006 2.7399 -2.8127
H 4.4301 1.1788 -2.7220
H 2.8373 0.4683 -3.0432
H 2.0845 0.7810 0.9768
H 3.4036 1.9361 0.7192
H -0.3613 2.8363 0.7648
H -2.0241 2.2701 2.4990
H -2.9389 0.0045 2.6536

CC[C@@H]1CCC[C@@H](S[C@@H](CO)[C@@H]2CCC[C@@H]2S(=O)(=O)CC(F)F)C1, C17H30F2O3S2:

Rotational constants (GHz): 0.313, 0.148, 0.113

54
CC[C@@H]1CCC[C@@H](S[C@@H](CO)[C@@H]2CCC[C@@H]2S(=O)(=O)CC(F)F)C1
C -4.0809 3.3740 0.0393
C -3.0112 2.2953 0.1459
C -2.7967 1.7859 1.5739
C -2.2679 2.8578 2.5313
C -0.8223 3.2377 2.2266
C 0.0792 2.0062 2.2584
C -0.4153 0.9367 1.2876
S 0.6211 -0.5620 1.3657
C 1.6399 -0.3908 -0.1383
C 2.5956 0.7872 -0.0587
O 3.5469 0.5444 0.9632
C 2.3926 -1.7059 -0.3409
C 3.4709 -1.6662 -1.4412
C 3.6593 -3.1285 -1.8998
C 2.6835 -3.9643 -1.0574
C 1.5820 -2.9786 -0.6515
S 0.4073 -2.8438 -2.0071
O 0.8608 -1.8600 -2.9541
O 0.1099 -4.1705 -2.4686
C -1.0915 -2.2225 -1.2417
C -1.8059 -1.2398 -2.1397
F -3.0974 -1.1375 -1.7227
F -1.2565 -0.0045 -2.0093
C -1.8660 0.5672 1.5974
H -3.7945 4.2849 0.5638
H -5.0232 3.0268 0.4656
H -4.2634 3.6385 -1.0012
H -3.2950 1.4450 -0.4781
H -2.0746 2.6719 -0.2709
H -3.7737 1.4562 1.9423
H -2.9079 3.7403 2.5073
H -2.3159 2.4659 3.5518
H -0.7576 3.7146 1.2448
H -0.4688 3.9715 2.9525
H 0.0760 1.5783 3.2654
H 1.1141 2.2693 2.0381
H -0.3451 1.2994 0.2590
H 0.9748 -0.2033 -0.9843
H 3.0882 0.8991 -1.0292
H 2.0294 1.7013 0.1368
H 4.1292 1.3028 1.0214
H 2.8956 -1.9309 0.6046
H 4.3870 -1.2296 -1.0488
H 3.1309 -1.0557 -2.2754
H 4.6834 -3.4728 -1.7719
H 3.4114 -3.2219 -2.9557
H 2.2956 -4.8374 -1.5752
H 3.1613 -4.2999 -0.1363
H 0.9875 -3.3329 0.1920
H -0.8371 -1.7366 -0.2967
H -1.7243 -3.0879 -1.0610
H -1.8030 -1.5013 -3.1949
H -2.2212 -0.1799 0.8855
H -1.8965 0.1065 2.5900

CC[C@@H]1CCC[C@@H](S[C@H](CO)[C@@H]2CCC[C@@H]2S(=O)(=O)CC(F)F)C1, C17H30F2O3S2:

Rotational constants (GHz): 0.359, 0.100, 0.086

54
CC[C@@H]1CCC[C@@H](S[C@H](CO)[C@@H]2CCC[C@@H]2S(=O)(=O)CC(F)F)C1
C -5.2450 -0.5454 2.8183
C -3.8359 0.0074 2.9852
C -2.7566 -0.8187 2.2912
C -2.6291 -2.2259 2.8728
C -1.5160 -3.0207 2.1967
C -0.1842 -2.2861 2.2873
C -0.2810 -0.8803 1.6966
S -0.5042 -0.9914 -0.1201
C 0.7818 0.1927 -0.6723
C 0.3777 1.5915 -0.2055
O -0.8474 2.0110 -0.7694
C 0.9497 0.1301 -2.2074
C 0.7352 -1.2637 -2.8208
C 1.9951 -2.0413 -2.4294
C 3.1271 -0.9892 -2.4136
C 2.4019 0.3437 -2.6948
S 3.4038 1.6940 -2.1223
O 3.4245 1.7238 -0.6844
O 4.6384 1.6265 -2.8431
C 2.5015 3.1373 -2.6813
C 2.9065 4.3699 -1.9057
F 4.1782 4.7138 -2.2048
F 2.1057 5.3972 -2.2890
C -1.4107 -0.1003 2.3686
H -5.3559 -1.5184 3.2946
H -5.9807 0.1231 3.2628
H -5.4930 -0.6603 1.7623
H -3.8008 1.0258 2.5898
H -3.5922 0.0819 4.0496
H -3.0277 -0.9124 1.2321
H -3.5740 -2.7621 2.7800
H -2.4148 -2.1412 3.9445
H -1.4273 -4.0085 2.6503
H -1.7693 -3.1796 1.1441
H 0.6052 -2.8461 1.7859
H 0.0987 -2.1859 3.3401
H 0.6684 -0.3620 1.8406
H 1.7106 -0.0881 -0.1738
H 1.1264 2.3190 -0.5004
H 0.3369 1.6117 0.8868
H -1.4756 1.2935 -0.6183
H 0.2671 0.8563 -2.6495
H 0.6822 -1.1525 -3.9058
H -0.1836 -1.7437 -2.4947
H 2.2049 -2.8571 -3.1174
H 1.8630 -2.4720 -1.4374
H 3.8927 -1.1703 -3.1624
H 3.6240 -0.9526 -1.4445
H 2.3644 0.5109 -3.7746
H 1.4380 2.9581 -2.5274
H 2.7124 3.2785 -3.7392
H 2.8264 4.2480 -0.8279
H -1.1462 0.0331 3.4243
H -1.4973 0.8973 1.9327